Calculated reaction enthalpies from bond strengths (gas phase, 298.15 K, bond dissociation enthalpies in kJ/mol, machine-learned potential, ±3 kJ/mol):

CC(C)(C)CCc1cccc(C=O)c1 + chlorine (ClCl) -> hydrogen chloride (Cl) + CC(C)(C)C(Cl)Cc1cccc(C=O)c1: ΔH -128 kJ/mol
  broken: H-C in CC(C)(C)CCc1cccc(C=O)c1 418, Cl-Cl in chlorine (ClCl) 242
  formed: H-Cl in hydrogen chloride (Cl) 431, C-Cl in CC(C)(C)C(Cl)Cc1cccc(C=O)c1 357